Geometry, calculated (isolated molecules, Å, at the energy minimum)

C=C[C@@H](C=O)S/C=C/[C@@H]1CO1, C8H10O2S

21
C=C[C@@H](C=O)S/C=C/[C@@H]1CO1
C 0.497 0.142 0.383
C -0.499 0.037 -2.154
H 1.569 -0.206 4.784
H -0.115 -0.319 2.934
H -0.746 -0.973 -1.817
C 0.919 -0.549 2.702
C 1.897 -0.489 3.792
H -2.840 -0.335 -0.814
O -0.468 0.669 -4.472
C -2.711 0.657 -1.226
H -0.529 0.400 0.627
H 2.933 -0.287 3.554
H -3.506 1.370 -1.064
H -1.505 1.973 -2.341
C 1.329 -0.350 1.304
C -0.061 -0.056 -3.601
C -1.622 0.983 -1.921
H 2.347 -0.619 1.049
O 1.407 -1.745 3.328
S 1.015 0.533 -1.241
H 0.688 -0.839 -3.806

Rotational constants (GHz): 2.298, 0.369, 0.336

C=C[C@@H](C=O)S/C=C/[C@H]1CO1, C8H10O2S

21
C=C[C@@H](C=O)S/C=C/[C@H]1CO1
H -1.444 2.114 2.216
C -0.726 -2.262 -1.757
H 0.896 1.636 2.646
C -0.215 -1.924 -0.410
H -2.531 -2.940 -2.845
O -1.046 2.554 0.290
H 0.309 -2.707 0.125
C -0.387 -0.719 0.137
H 3.139 2.192 1.989
H -0.889 0.069 -0.414
C 0.560 1.383 1.639
C 1.626 1.635 0.630
C -0.744 2.096 1.364
H -2.857 -2.064 -1.255
C 2.854 2.031 0.958
S 0.095 -0.384 1.787
H -0.079 -2.890 -2.360
H 1.351 1.487 -0.406
H 3.605 2.205 0.201
C -2.164 -2.302 -2.052
O -1.352 -1.210 -2.484

Rotational constants (GHz): 1.517, 0.504, 0.480

C=C[C@@H](C=O)S/C=C\[C@H]1CO1, C8H10O2S

21
C=C[C@@H](C=O)S/C=C\[C@H]1CO1
C -0.088 1.753 -2.371
H -0.784 -0.196 -2.884
C -3.058 -0.180 -1.598
C -1.973 0.505 -1.244
H 1.150 0.874 2.390
H -1.991 1.168 -0.389
S 0.647 -0.425 -1.052
O -0.385 2.797 -1.843
C 1.266 -1.248 1.932
H 2.747 -2.613 2.835
H 0.702 1.700 -3.138
C 0.734 0.613 0.361
H -3.977 -0.099 -1.037
H 0.584 1.671 0.186
H -3.054 -0.841 -2.454
C -0.686 0.419 -1.988
H 0.964 -1.984 1.196
C 2.305 -1.627 2.897
C 1.045 0.162 1.581
H 2.919 -0.851 3.336
O 0.934 -1.599 3.284

Rotational constants (GHz): 1.775, 0.462, 0.423

Nc1ccc(/C=C/[C@@H](O)F)cc1, C9H10FNO

22
Nc1ccc(/C=C/[C@@H](O)F)cc1
O 0.079 4.598 0.351
H -0.349 4.282 -0.450
C -1.182 -1.119 0.313
H 1.344 2.196 0.321
C -0.984 -2.398 -0.186
H -1.458 1.335 1.192
H 0.652 3.893 2.113
C -0.006 3.594 1.299
C -0.212 -0.123 0.186
H 1.114 -4.082 -2.040
H -2.113 -0.885 0.813
H -1.752 -3.150 -0.069
C 1.185 -1.731 -0.973
C -0.483 1.205 0.738
H -0.389 -4.547 -1.496
F -1.287 3.560 1.823
C 0.977 -0.459 -0.471
N 0.442 -4.016 -1.294
C 0.205 -2.721 -0.839
H 2.114 -1.967 -1.475
C 0.349 2.252 0.742
H 1.754 0.282 -0.599

Rotational constants (GHz): 3.288, 0.348, 0.321

CP(C)C(=O)CC(=O)[C@@H]1CO1, C7H11O3P

22
CP(C)C(=O)CC(=O)[C@@H]1CO1
C 1.312 -2.905 0.345
C -1.395 -2.253 -0.225
C 1.063 3.091 -0.324
H 2.200 -2.678 0.931
H -0.362 1.545 1.525
H -2.273 -1.651 -0.001
H 1.482 -2.600 -0.686
P -0.119 -2.041 1.081
H -1.032 -1.985 -1.215
H 1.638 3.819 -0.879
O -0.110 3.601 0.303
H 1.614 2.353 0.247
H -1.627 0.365 1.111
H 1.134 -3.978 0.385
C -0.274 2.746 -0.827
C 0.409 -0.301 0.768
H -0.645 3.218 -1.727
O -1.394 0.785 -1.465
C -0.668 0.783 0.810
O 1.578 0.002 0.631
H -1.695 -3.300 -0.217
C -0.837 1.385 -0.573

Rotational constants (GHz): 1.913, 0.556, 0.485

N#C[C@@](N)(S)CC1CCC1, C7H12N2S

22
N#C[C@@](N)(S)CC1CCC1
H 1.533 0.279 1.351
H -2.346 -1.452 -1.170
H -3.104 -0.760 1.595
N 1.892 1.018 0.758
H -0.019 -1.484 -0.325
H 1.720 2.999 -1.049
C -2.051 -0.731 -0.411
H -2.127 -2.190 1.216
C -0.541 -0.540 -0.148
H -0.305 1.544 -0.623
H -1.037 0.649 1.620
H 2.886 1.107 0.927
H -2.525 0.228 -0.625
C 1.648 0.709 -0.639
H -0.212 -0.853 2.087
S 2.396 2.023 -1.667
C -2.219 -1.115 1.074
H -0.002 0.447 -1.971
C 0.143 0.587 -0.899
C -0.882 -0.398 1.358
N 2.833 -1.530 -1.381
C 2.319 -0.537 -1.079

Rotational constants (GHz): 1.993, 0.650, 0.603